**Enthalpies of isomers, computed (isolated molecules, 298.15 K, ±0.3 kcal/mol)**

C11H12N2O3:

| isomer | relative enthalpy (kcal/mol) |
| --- | --- |
| CC(=O)N[C@H]1NC(=O)[C@@H]1Oc1ccccc1 | 2.4 |
| CC(=O)N[C@H]1NC(=O)[C@H]1Oc1ccccc1 | 0.0 |

C12H21NO3:

| isomer | relative enthalpy (kcal/mol) |
| --- | --- |
| CC(=O)[C@]1(CN)CO[C@@H]2C[C@H](C(C)C)O[C@@H]21 | 0.0 |
| CC(=O)[C@]1(CN)CO[C@H]2C[C@@H](C(C)C)O[C@@H]21 | 17.3 |
| CC(=O)[C@]1(CN)CO[C@H]2C[C@H](C(C)C)O[C@@H]21 | 16.9 |
| CC(=O)[C@]1(CN)CO[C@@H]2C[C@H](C(C)C)O[C@H]21 | 16.6 |

C7H9N:

| isomer | relative enthalpy (kcal/mol) |
| --- | --- |
| C=C(/C=C\C#N)CC | 1.5 |
| C=C(/C=C/C#N)CC | 0.0 |